Vibrations (calculated, isolated molecules, harmonic)

CCOc1cccc2c(C(=O)Oc3nccnc3N)cccc12, C17H15N3O3

Harmonic vibrations (cm^-1): 18, 24, 42, 56, 88, 97, 112, 119, 148, 172, 182, 204, 245, 255, 274, 309, 326, 333, 358, 395, 413, 460, 472, 490, 498, 513, 531, 558, 577, 586, 588, 618, 659, 673, 704, 746, 753, 774, 786, 799, 800, 830, 838, 849, 859, 863, 892, 902, 923, 958, 961, 973, 994, 1004, 1066, 1074, 1089, 1113, 1117, 1134, 1152, 1183, 1190, 1209, 1218, 1226, 1240, 1247, 1274, 1294, 1308, 1312, 1349, 1370, 1400, 1404, 1429, 1449, 1456, 1482, 1494, 1494, 1500, 1510, 1531, 1556, 1587, 1630, 1630, 1634, 1664, 1669, 1769, 3018, 3053, 3062, 3134, 3140, 3191, 3191, 3198, 3212, 3221, 3225, 3226, 3258, 3550, 3656
Zero-point energy: 8.083 eV
Entropy at 298.15 K (vibrations below 60 cm^-1 counted as 60): 596.0 J/(mol K)
Rotational constants (GHz): 0.879, 0.106, 0.100

CCOc1cccc2c1[C@@H](C)N[C@H](F)[C@@H]2B(O)O, C12H17BFNO3

Harmonic vibrations (cm^-1): 28, 45, 56, 94, 102, 105, 127, 139, 190, 231, 237, 250, 265, 276, 290, 312, 340, 365, 391, 436, 464, 500, 529, 534, 566, 587, 597, 654, 677, 692, 711, 731, 740, 762, 785, 796, 837, 846, 853, 895, 912, 954, 983, 995, 1029, 1048, 1060, 1095, 1099, 1116, 1119, 1130, 1154, 1189, 1192, 1199, 1206, 1252, 1260, 1293, 1311, 1314, 1326, 1348, 1355, 1367, 1394, 1402, 1405, 1431, 1444, 1449, 1489, 1494, 1501, 1507, 1510, 1512, 1532, 1535, 1635, 1649, 3012, 3016, 3038, 3040, 3051, 3060, 3103, 3114, 3133, 3138, 3156, 3185, 3200, 3226, 3577, 3792, 3846
Zero-point energy: 7.868 eV
Entropy at 298.15 K (vibrations below 60 cm^-1 counted as 60): 551.7 J/(mol K)
Rotational constants (GHz): 0.733, 0.280, 0.233

CCOc1cccc2c1[C@@H](C)N[C@H](F)[C@H]2B(O)O, C12H17BFNO3

Harmonic vibrations (cm^-1): 36, 50, 75, 89, 100, 119, 123, 134, 187, 226, 235, 253, 269, 288, 302, 325, 336, 367, 402, 442, 463, 506, 520, 540, 570, 590, 600, 618, 674, 726, 745, 769, 786, 804, 838, 840, 850, 862, 890, 906, 938, 972, 980, 985, 1027, 1036, 1058, 1092, 1117, 1118, 1130, 1145, 1155, 1189, 1190, 1192, 1210, 1237, 1252, 1286, 1306, 1311, 1337, 1348, 1369, 1374, 1383, 1403, 1408, 1428, 1434, 1459, 1490, 1494, 1496, 1506, 1509, 1511, 1526, 1535, 1637, 1649, 3017, 3018, 3038, 3052, 3061, 3080, 3087, 3109, 3133, 3138, 3162, 3183, 3200, 3227, 3547, 3580, 3851
Zero-point energy: 7.883 eV
Entropy at 298.15 K (vibrations below 60 cm^-1 counted as 60): 547.6 J/(mol K)
Rotational constants (GHz): 0.672, 0.296, 0.258

CCOc1cccc2c1C[C@@H](S(C)(=O)=O)N2, C11H15NO3S

Harmonic vibrations (cm^-1): 39, 55, 62, 98, 113, 135, 205, 214, 226, 243, 253, 266, 284, 320, 337, 340, 416, 451, 498, 507, 517, 546, 591, 631, 638, 664, 714, 722, 771, 792, 832, 837, 851, 860, 916, 953, 970, 971, 991, 1000, 1039, 1086, 1096, 1115, 1152, 1163, 1177, 1183, 1189, 1207, 1249, 1288, 1305, 1309, 1310, 1329, 1355, 1361, 1367, 1404, 1430, 1441, 1455, 1458, 1494, 1495, 1505, 1510, 1526, 1540, 1654, 1663, 3019, 3053, 3054, 3061, 3064, 3088, 3108, 3134, 3140, 3165, 3179, 3188, 3206, 3227, 3579
Zero-point energy: 6.878 eV
Entropy at 298.15 K (vibrations below 60 cm^-1 counted as 60): 516.9 J/(mol K)
Rotational constants (GHz): 0.806, 0.318, 0.258

CCOc1cccc2cc(P(C)C)c(OC)c(NN)c12, C15H21N2O2P

Harmonic vibrations (cm^-1): 26, 54, 70, 75, 86, 95, 108, 119, 130, 150, 172, 179, 195, 200, 227, 250, 255, 262, 268, 278, 290, 302, 314, 343, 364, 390, 416, 444, 475, 540, 546, 584, 592, 620, 646, 688, 696, 728, 734, 770, 781, 796, 820, 831, 839, 864, 884, 893, 900, 923, 931, 950, 971, 976, 997, 1041, 1050, 1107, 1113, 1152, 1175, 1181, 1188, 1190, 1208, 1226, 1248, 1260, 1290, 1310, 1310, 1321, 1326, 1359, 1386, 1401, 1405, 1432, 1435, 1466, 1472, 1474, 1478, 1482, 1488, 1496, 1501, 1509, 1514, 1516, 1532, 1553, 1618, 1638, 1662, 1699, 3022, 3026, 3031, 3031, 3052, 3068, 3112, 3114, 3116, 3126, 3134, 3138, 3144, 3147, 3180, 3189, 3200, 3231, 3431, 3556, 3645
Zero-point energy: 9.295 eV
Entropy at 298.15 K (vibrations below 60 cm^-1 counted as 60): 628.8 J/(mol K)
Rotational constants (GHz): 0.520, 0.212, 0.160

CCOc1cccc2ccc(N)c(NC(=O)c3ccccc3)c12, C19H18N2O2

Harmonic vibrations (cm^-1): 20, 29, 48, 64, 83, 101, 122, 133, 137, 168, 204, 228, 251, 268, 297, 319, 331, 345, 356, 394, 408, 412, 442, 444, 493, 497, 529, 533, 550, 602, 612, 624, 644, 673, 686, 704, 715, 730, 739, 754, 773, 806, 812, 823, 832, 844, 866, 882, 902, 920, 950, 962, 973, 978, 997, 1011, 1017, 1025, 1049, 1083, 1100, 1115, 1132, 1152, 1159, 1171, 1174, 1188, 1197, 1206, 1227, 1255, 1289, 1310, 1314, 1331, 1336, 1351, 1380, 1394, 1404, 1410, 1434, 1474, 1481, 1494, 1503, 1507, 1527, 1532, 1552, 1574, 1628, 1632, 1651, 1654, 1666, 1681, 1726, 3022, 3049, 3068, 3131, 3134, 3171, 3178, 3182, 3186, 3192, 3195, 3202, 3204, 3212, 3230, 3469, 3608, 3621
Zero-point energy: 9.086 eV
Entropy at 298.15 K (vibrations below 60 cm^-1 counted as 60): 595.7 J/(mol K)
Rotational constants (GHz): 0.435, 0.193, 0.143